Vibrations, calculated (isolated molecules, harmonic):

**CC[C@]1(C(=O)O)CCCN[C@H]1/C=N/[C@H]1CCS1, C12H20N2O2S**

Frequencies (harmonic, cm-1): 14, 30, 64, 75, 89, 128, 141, 164, 170, 202, 208, 227, 274, 285, 322, 343, 360, 381, 417, 449, 479, 492, 534, 569, 577, 620, 684, 702, 756, 761, 773, 779, 825, 837, 872, 893, 910, 915, 940, 974, 990, 997, 1004, 1012, 1025, 1039, 1067, 1078, 1100, 1109, 1131, 1142, 1166, 1171, 1188, 1199, 1224, 1227, 1243, 1256, 1274, 1298, 1302, 1325, 1329, 1347, 1365, 1373, 1381, 1390, 1395, 1408, 1426, 1472, 1476, 1480, 1491, 1499, 1500, 1506, 1509, 1517, 1528, 1716, 1809, 2927, 2966, 3016, 3031, 3050, 3050, 3071, 3079, 3085, 3091, 3096, 3101, 3113, 3118, 3130, 3133, 3138, 3152, 3170, 3540
Zero-point energy: 199.8 kcal/mol
Entropy at 298.15 K (vibrations below 60 cm^-1 counted as 60): 545.9 J/(mol K)
Rotational constants (GHz): 0.697, 0.300, 0.267

**CC[C@]1(C(=O)O)N[C@H]2Sc3cc(OCc4nnc[nH]4)nnc3[C@H]2O1, C13H14N6O4S**

Frequencies (harmonic, cm-1): 17, 29, 38, 62, 65, 82, 93, 109, 134, 140, 154, 188, 203, 216, 223, 258, 281, 307, 323, 348, 374, 391, 416, 436, 472, 486, 526, 547, 586, 598, 621, 638, 649, 658, 668, 689, 722, 731, 739, 765, 773, 797, 798, 812, 840, 852, 888, 892, 914, 960, 972, 981, 990, 1002, 1023, 1025, 1039, 1064, 1071, 1094, 1107, 1121, 1125, 1157, 1178, 1187, 1227, 1229, 1236, 1262, 1286, 1296, 1316, 1326, 1349, 1356, 1379, 1384, 1385, 1399, 1410, 1414, 1449, 1451, 1466, 1489, 1496, 1502, 1522, 1531, 1571, 1580, 1627, 1799, 3047, 3053, 3085, 3086, 3093, 3127, 3131, 3138, 3167, 3220, 3279, 3543, 3601, 3758
Zero-point energy: 179.7 kcal/mol
Entropy at 298.15 K (vibrations below 60 cm^-1 counted as 60): 624.3 J/(mol K)
Rotational constants (GHz): 0.468, 0.113, 0.106

**CC[C@]1(C(=O)O)N[C@H]2Sc3cc(OCc4nnc[nH]4)nnc3[C@@H]2O1, C13H14N6O4S**

Frequencies (harmonic, cm-1): 22, 30, 45, 58, 69, 74, 96, 121, 133, 149, 170, 196, 209, 233, 236, 258, 286, 303, 310, 348, 378, 402, 414, 437, 455, 469, 488, 543, 555, 585, 611, 632, 638, 656, 676, 690, 712, 730, 736, 756, 780, 795, 797, 846, 852, 860, 881, 895, 915, 972, 974, 987, 998, 1018, 1026, 1038, 1062, 1077, 1090, 1092, 1107, 1132, 1144, 1161, 1166, 1192, 1218, 1229, 1248, 1261, 1296, 1317, 1322, 1340, 1358, 1372, 1378, 1390, 1406, 1414, 1420, 1426, 1448, 1450, 1472, 1478, 1495, 1511, 1516, 1531, 1572, 1582, 1643, 1819, 3000, 3015, 3048, 3053, 3086, 3102, 3130, 3140, 3169, 3219, 3278, 3546, 3600, 3764
Zero-point energy: 179.9 kcal/mol
Entropy at 298.15 K (vibrations below 60 cm^-1 counted as 60): 622.8 J/(mol K)
Rotational constants (GHz): 0.486, 0.101, 0.091

**CC[C@]1(C(=O)O)N[C@@H]2Sc3cc(OCc4nnc[nH]4)nnc3[C@H]2O1, C13H14N6O4S**

Frequencies (harmonic, cm-1): 19, 27, 43, 60, 65, 78, 89, 112, 129, 149, 170, 195, 214, 226, 243, 262, 280, 306, 336, 349, 376, 409, 415, 446, 450, 478, 484, 541, 564, 598, 631, 636, 656, 672, 690, 703, 712, 724, 753, 762, 763, 797, 798, 852, 856, 863, 896, 899, 922, 964, 972, 987, 997, 1020, 1038, 1047, 1064, 1079, 1088, 1098, 1106, 1140, 1150, 1159, 1175, 1187, 1227, 1230, 1242, 1259, 1296, 1305, 1326, 1339, 1357, 1361, 1375, 1391, 1405, 1412, 1422, 1425, 1444, 1450, 1470, 1477, 1496, 1513, 1516, 1531, 1573, 1582, 1643, 1837, 2982, 2999, 3046, 3058, 3087, 3103, 3125, 3133, 3170, 3220, 3278, 3519, 3609, 3686
Zero-point energy: 180.0 kcal/mol
Entropy at 298.15 K (vibrations below 60 cm^-1 counted as 60): 622.9 J/(mol K)
Rotational constants (GHz): 0.449, 0.105, 0.093

**CC[C@]1(C(=O)OC)CC[C@@H]([Si](C)(C)CC(=O)O)[C@@H](F)[C@H]1NN, C14H27FN2O4Si**

Frequencies (harmonic, cm-1): 33, 42, 58, 64, 71, 82, 84, 100, 110, 124, 134, 146, 155, 158, 167, 173, 174, 182, 192, 200, 210, 224, 234, 260, 266, 284, 298, 304, 311, 343, 361, 369, 411, 424, 441, 517, 528, 574, 594, 600, 626, 646, 679, 699, 706, 719, 733, 759, 768, 784, 790, 809, 830, 838, 857, 863, 886, 902, 912, 936, 941, 981, 1001, 1012, 1032, 1050, 1066, 1087, 1101, 1108, 1113, 1138, 1163, 1182, 1187, 1190, 1204, 1219, 1230, 1235, 1243, 1265, 1289, 1294, 1295, 1305, 1309, 1324, 1347, 1360, 1371, 1376, 1381, 1391, 1392, 1413, 1424, 1451, 1460, 1463, 1468, 1473, 1478, 1488, 1492, 1494, 1500, 1506, 1509, 1514, 1527, 1676, 1766, 1800, 2986, 3012, 3018, 3026, 3029, 3035, 3036, 3041, 3053, 3070, 3084, 3098, 3104, 3108, 3109, 3111, 3112, 3115, 3125, 3125, 3129, 3161, 3185, 3460, 3520, 3572, 3774
Zero-point energy: 260.2 kcal/mol
Entropy at 298.15 K (vibrations below 60 cm^-1 counted as 60): 717.6 J/(mol K)
Rotational constants (GHz): 0.375, 0.210, 0.188

**CC[C@]1(C(=O)Oc2nnns2)C[C@H](C(F)(F)F)CS1, C9H10F3N3O2S2**

Frequencies (harmonic, cm-1): 32, 36, 45, 53, 86, 95, 107, 132, 135, 162, 177, 213, 227, 268, 302, 328, 332, 355, 368, 381, 439, 473, 521, 546, 576, 584, 591, 614, 662, 685, 705, 719, 743, 768, 775, 814, 860, 878, 917, 941, 947, 967, 1014, 1032, 1083, 1091, 1115, 1134, 1151, 1172, 1199, 1217, 1247, 1253, 1270, 1281, 1304, 1310, 1325, 1346, 1366, 1370, 1424, 1428, 1483, 1484, 1497, 1507, 1509, 1513, 1800, 3040, 3061, 3063, 3079, 3097, 3102, 3121, 3129, 3132, 3146
Zero-point energy: 126.4 kcal/mol
Entropy at 298.15 K (vibrations below 60 cm^-1 counted as 60): 576.5 J/(mol K)
Rotational constants (GHz): 0.616, 0.165, 0.153